**Calculated bond strengths (isolated molecules, 298.15 K, machine-learned potential, ±0.02 eV)**

**Cc1cnccc1S(C)(=O)=O**

bond,radicals formed,bond dissociation enthalpy (eV)
C-C,[CH3] + CS(=O)(=O)c1[c]cncc1,4.554
C-S,Cc1[c]ccnc1 + C[S](=O)=O,3.441
C-S,Cc1cnccc1[S](=O)=O + [CH3],3.111
C-H,[CH2]c1cnccc1S(C)(=O)=O + [H],3.886
C-H,Cc1[c]nccc1S(C)(=O)=O + [H],4.662
C-H,Cc1cn[c]cc1S(C)(=O)=O + [H],4.693
C-H,Cc1cnc[c]c1S(C)(=O)=O + [H],4.928
C-H,[CH2]S(=O)(=O)c1ccncc1C + [H],4.514

**Clc1ccncc1-c1ccccc1**

bond,radicals formed,bond dissociation enthalpy (eV)
C-Cl,[Cl] + [c]1ccncc1-c1ccccc1,4.106
C-C,Clc1[c]cncc1 + [c]1ccccc1,5.151
C-H,Clc1[c]cncc1-c1ccccc1 + [H],4.971
C-H,Clc1c[c]ncc1-c1ccccc1 + [H],4.681
C-H,Clc1ccn[c]c1-c1ccccc1 + [H],4.662
C-H,Clc1ccncc1-c1[c]cccc1 + [H],4.904
C-H,Clc1ccncc1-c1c[c]ccc1 + [H],4.894
C-H,Clc1ccncc1-c1cc[c]cc1 + [H],4.900

**Clc1ccncc1Br**

bond,radicals formed,bond dissociation enthalpy (eV)
C-Cl,[Cl] + Brc1[c]ccnc1,4.147
C-Br,Clc1[c]cncc1 + [Br],3.544
C-H,Clc1[c]cncc1Br + [H],4.968
C-H,Clc1c[c]ncc1Br + [H],4.704
C-H,Clc1ccn[c]c1Br + [H],4.704